**Isomers (calculated, isolated molecules, 298.15 K)**

**C17H25N5OS (±1 kcal/mol)**

isomer	enthalpy above the lowest of these (kcal/mol)
C[C@@H]1[C@@H](/C=N/[C@@]23CCCc4cc(O)ncc4[C@H]2CCS3)[C@]1(N)NN	22.4
c1nnc(CCCc2c[nH]nc2O[C@@H]2CC[C@@H]3CCCC[C@H]3S2)[nH]1	0.0

**C13H18N6O4Si (±0.3 kcal/mol)**

isomer	enthalpy above the lowest of these (kcal/mol)
C[Si](C)(C)c1c(/C=N/c2nnco2)nnc(O)c1OCC/C=N\O	0.5
C[Si](C)(C)c1c(/C=N\c2nnco2)nnc(O)c1OCC/C=N/O	3.9
C[Si](C)(C)c1c(/C=N\c2nnco2)nnc(O)c1OCC/C=N\O	0.0
C[Si](C)(C)c1c(/C=N/c2nnco2)nnc(O)c1OCC/C=N/O	0.2